**Enthalpies of homolysis (computed, isolated molecules, 298.15 K, ±0.02 eV)**

**O=C(COc1ccccc1)CC(F)F**

{"bond": "C-O", "radicals_formed": "[CH2]C(=O)CC(F)F + phenoxy radical ([O]c1ccccc1)", "enthalpy_of_homolysis_ev": 2.576}
{"bond": "C-C", "radicals_formed": "O=[C]CC(F)F + [CH2]Oc1ccccc1", "enthalpy_of_homolysis_ev": 3.547}
{"bond": "C-H", "radicals_formed": "O=C([CH]Oc1ccccc1)CC(F)F + hydrogen atom ([H])", "enthalpy_of_homolysis_ev": 3.720}
{"bond": "C-C", "radicals_formed": "O=[C]COc1ccccc1 + [CH2]C(F)F", "enthalpy_of_homolysis_ev": 3.735}
{"bond": "C-C", "radicals_formed": "[CH2]C(=O)COc1ccccc1 + F[CH]F", "enthalpy_of_homolysis_ev": 3.822}
{"bond": "C-H", "radicals_formed": "O=C([CH]C(F)F)COc1ccccc1 + hydrogen atom ([H])", "enthalpy_of_homolysis_ev": 4.159}
{"bond": "C-O", "radicals_formed": "[O]CC(=O)CC(F)F + phenyl radical ([c]1ccccc1)", "enthalpy_of_homolysis_ev": 4.410}
{"bond": "C-H", "radicals_formed": "O=C(COc1ccccc1)C[C](F)F + hydrogen atom ([H])", "enthalpy_of_homolysis_ev": 4.455}
{"bond": "C-H", "radicals_formed": "O=C(COc1c[c]ccc1)CC(F)F + hydrogen atom ([H])", "enthalpy_of_homolysis_ev": 4.895}
{"bond": "C-H", "radicals_formed": "O=C(COc1[c]cccc1)CC(F)F + hydrogen atom ([H])", "enthalpy_of_homolysis_ev": 4.923}
{"bond": "C-H", "radicals_formed": "O=C(COc1cc[c]cc1)CC(F)F + hydrogen atom ([H])", "enthalpy_of_homolysis_ev": 4.940}
{"bond": "C-F", "radicals_formed": "O=C(C[CH]F)COc1ccccc1 + fluorine atom ([F])", "enthalpy_of_homolysis_ev": 5.247}

**CC(CCCc1ccccc1)S(C)(=O)=O**

{"bond": "C-S", "radicals_formed": "CC(CCCc1ccccc1)[S](=O)=O + methyl radical ([CH3])", "enthalpy_of_homolysis_ev": 3.088}
{"bond": "C-S", "radicals_formed": "C[CH]CCCc1ccccc1 + C[S](=O)=O", "enthalpy_of_homolysis_ev": 3.092}
{"bond": "C-C", "radicals_formed": "[CH2]CC(C)S(C)(=O)=O + benzyl radical ([CH2]c1ccccc1)", "enthalpy_of_homolysis_ev": 3.382}
{"bond": "C-H", "radicals_formed": "CC(CC[CH]c1ccccc1)S(C)(=O)=O + hydrogen atom ([H])", "enthalpy_of_homolysis_ev": 3.831}
{"bond": "C-C", "radicals_formed": "[CH2]C(C)S(C)(=O)=O + [CH2]Cc1ccccc1", "enthalpy_of_homolysis_ev": 3.868}
{"bond": "C-C", "radicals_formed": "methyl radical ([CH3]) + CS(=O)(=O)[CH]CCCc1ccccc1", "enthalpy_of_homolysis_ev": 3.895}
{"bond": "C-C", "radicals_formed": "C[CH]S(C)(=O)=O + [CH2]CCc1ccccc1", "enthalpy_of_homolysis_ev": 3.904}
{"bond": "C-H", "radicals_formed": "CC([CH]CCc1ccccc1)S(C)(=O)=O + hydrogen atom ([H])", "enthalpy_of_homolysis_ev": 4.123}
{"bond": "C-H", "radicals_formed": "C[C](CCCc1ccccc1)S(C)(=O)=O + hydrogen atom ([H])", "enthalpy_of_homolysis_ev": 4.183}
{"bond": "C-H", "radicals_formed": "CC(C[CH]Cc1ccccc1)S(C)(=O)=O + hydrogen atom ([H])", "enthalpy_of_homolysis_ev": 4.258}
{"bond": "C-H", "radicals_formed": "[CH2]C(CCCc1ccccc1)S(C)(=O)=O + hydrogen atom ([H])", "enthalpy_of_homolysis_ev": 4.358}
{"bond": "C-C", "radicals_formed": "[CH2]CCC(C)S(C)(=O)=O + phenyl radical ([c]1ccccc1)", "enthalpy_of_homolysis_ev": 4.489}
{"bond": "C-H", "radicals_formed": "[CH2]S(=O)(=O)C(C)CCCc1ccccc1 + hydrogen atom ([H])", "enthalpy_of_homolysis_ev": 4.522}
{"bond": "C-H", "radicals_formed": "CC(CCCc1[c]cccc1)S(C)(=O)=O + hydrogen atom ([H])", "enthalpy_of_homolysis_ev": 4.872}
{"bond": "C-H", "radicals_formed": "CC(CCCc1c[c]ccc1)S(C)(=O)=O + hydrogen atom ([H])", "enthalpy_of_homolysis_ev": 4.880}
{"bond": "C-H", "radicals_formed": "CC(CCCc1cc[c]cc1)S(C)(=O)=O + hydrogen atom ([H])", "enthalpy_of_homolysis_ev": 4.897}

**CON1CCN(C(C)(C)C)CC1**

{"bond": "C-O", "radicals_formed": "methyl radical ([CH3]) + CC(C)(C)N1CCN([O])CC1", "enthalpy_of_homolysis_ev": 2.349}
{"bond": "N-O", "radicals_formed": "methoxy radical (C[O]) + CC(C)(C)N1CC[N]CC1", "enthalpy_of_homolysis_ev": 2.411}
{"bond": "C-N", "radicals_formed": "CON1CC[N]CC1 + tert-butyl radical (C[C](C)C)", "enthalpy_of_homolysis_ev": 3.289}
{"bond": "C-C", "radicals_formed": "CON1CCN([C](C)C)CC1 + methyl radical ([CH3])", "enthalpy_of_homolysis_ev": 3.510}
{"bond": "C-H", "radicals_formed": "CON1C[CH]N(C(C)(C)C)CC1 + hydrogen atom ([H])", "enthalpy_of_homolysis_ev": 3.990}
{"bond": "C-H", "radicals_formed": "CON1[CH]CN(C(C)(C)C)CC1 + hydrogen atom ([H])", "enthalpy_of_homolysis_ev": 4.175}
{"bond": "C-H", "radicals_formed": "[CH2]ON1CCN(C(C)(C)C)CC1 + hydrogen atom ([H])", "enthalpy_of_homolysis_ev": 4.176}
{"bond": "C-H", "radicals_formed": "[CH2]C(C)(C)N1CCN(OC)CC1 + hydrogen atom ([H])", "enthalpy_of_homolysis_ev": 4.391}

**CSc1ccc(Cl)cc1**

{"bond": "C-S", "radicals_formed": "methyl radical ([CH3]) + [S]c1ccc(Cl)cc1", "enthalpy_of_homolysis_ev": 2.870}
{"bond": "C-S", "radicals_formed": "C[S] + Clc1cc[c]cc1", "enthalpy_of_homolysis_ev": 3.721}
{"bond": "C-H", "radicals_formed": "[CH2]Sc1ccc(Cl)cc1 + hydrogen atom ([H])", "enthalpy_of_homolysis_ev": 4.039}
{"bond": "C-Cl", "radicals_formed": "CSc1cc[c]cc1 + chlorine atom ([Cl])", "enthalpy_of_homolysis_ev": 4.185}
{"bond": "C-H", "radicals_formed": "CSc1[c]cc(Cl)cc1 + hydrogen atom ([H])", "enthalpy_of_homolysis_ev": 4.834}
{"bond": "C-H", "radicals_formed": "CSc1c[c]c(Cl)cc1 + hydrogen atom ([H])", "enthalpy_of_homolysis_ev": 4.955}

**CC(C)CC(O)[SiH3]**

{"bond": "C-Si", "radicals_formed": "CC(C)C[CH]O + [SiH3]", "enthalpy_of_homolysis_ev": 3.303}
{"bond": "C-C", "radicals_formed": "[CH2]C(C)C + O[CH][SiH3]", "enthalpy_of_homolysis_ev": 3.449}
{"bond": "C-C", "radicals_formed": "isopropyl radical (C[CH]C) + [CH2]C(O)[SiH3]", "enthalpy_of_homolysis_ev": 3.675}
{"bond": "C-C", "radicals_formed": "methyl radical ([CH3]) + C[CH]CC(O)[SiH3]", "enthalpy_of_homolysis_ev": 3.776}
{"bond": "C-O", "radicals_formed": "CC(C)C[CH][SiH3] + hydroxyl radical ([OH])", "enthalpy_of_homolysis_ev": 3.776}
{"bond": "C-H", "radicals_formed": "CC(C)C[C](O)[SiH3] + hydrogen atom ([H])", "enthalpy_of_homolysis_ev": 3.811}
{"bond": "Si-H", "radicals_formed": "CC(C)CC(O)[SiH2] + hydrogen atom ([H])", "enthalpy_of_homolysis_ev": 3.986}
{"bond": "C-H", "radicals_formed": "C[C](C)CC(O)[SiH3] + hydrogen atom ([H])", "enthalpy_of_homolysis_ev": 4.151}
{"bond": "O-H", "radicals_formed": "CC(C)CC([O])[SiH3] + hydrogen atom ([H])", "enthalpy_of_homolysis_ev": 4.152}
{"bond": "C-H", "radicals_formed": "CC(C)[CH]C(O)[SiH3] + hydrogen atom ([H])", "enthalpy_of_homolysis_ev": 4.214}
{"bond": "C-H", "radicals_formed": "[CH2]C(C)CC(O)[SiH3] + hydrogen atom ([H])", "enthalpy_of_homolysis_ev": 4.416}

**O=[N+]([O-])c1ccc(C=CS)cc1**

{"bond": "C-N", "radicals_formed": "O=[N+][O-] + SC=Cc1cc[c]cc1", "enthalpy_of_homolysis_ev": 3.224}
{"bond": "S-H", "radicals_formed": "O=[N+]([O-])c1ccc(C=C[S])cc1 + hydrogen atom ([H])", "enthalpy_of_homolysis_ev": 3.402}
{"bond": "C-S", "radicals_formed": "[CH]=Cc1ccc([N+](=O)[O-])cc1 + sulfanyl radical ([SH])", "enthalpy_of_homolysis_ev": 3.764}
{"bond": "C-H", "radicals_formed": "O=[N+]([O-])c1ccc([C]=CS)cc1 + hydrogen atom ([H])", "enthalpy_of_homolysis_ev": 4.478}
{"bond": "C-H", "radicals_formed": "O=[N+]([O-])c1ccc(C=[C]S)cc1 + hydrogen atom ([H])", "enthalpy_of_homolysis_ev": 4.516}
{"bond": "C-H", "radicals_formed": "O=[N+]([O-])c1c[c]c(C=CS)cc1 + hydrogen atom ([H])", "enthalpy_of_homolysis_ev": 4.929}
{"bond": "C-H", "radicals_formed": "O=[N+]([O-])c1[c]cc(C=CS)cc1 + hydrogen atom ([H])", "enthalpy_of_homolysis_ev": 5.012}
{"bond": "C-C", "radicals_formed": "O=[N+]([O-])c1cc[c]cc1 + [CH]=CS", "enthalpy_of_homolysis_ev": 5.093}

**C=CCC(C=C)SC=CB(O)O**

{"bond": "C-S", "radicals_formed": "C=C[CH]CC=C + OB(O)C=C[S]", "enthalpy_of_homolysis_ev": 2.329}
{"bond": "C-C", "radicals_formed": "allyl radical ([CH2]C=C) + C=C[CH]SC=CB(O)O", "enthalpy_of_homolysis_ev": 2.486}
{"bond": "C-H", "radicals_formed": "C=CC[C](C=C)SC=CB(O)O + hydrogen atom ([H])", "enthalpy_of_homolysis_ev": 3.603}
{"bond": "C-H", "radicals_formed": "C=C[CH]C(C=C)SC=CB(O)O + hydrogen atom ([H])", "enthalpy_of_homolysis_ev": 3.712}
{"bond": "C-S", "radicals_formed": "C=CCC([S])C=C + [CH]=CB(O)O", "enthalpy_of_homolysis_ev": 3.755}
{"bond": "C-C", "radicals_formed": "C=CC[CH]SC=CB(O)O + vinyl radical ([CH]=C)", "enthalpy_of_homolysis_ev": 4.109}
{"bond": "C-C", "radicals_formed": "vinyl radical ([CH]=C) + [CH2]C(C=C)SC=CB(O)O", "enthalpy_of_homolysis_ev": 4.366}
{"bond": "C-H", "radicals_formed": "C=CCC(C=C)S[C]=CB(O)O + hydrogen atom ([H])", "enthalpy_of_homolysis_ev": 4.407}
{"bond": "C-H", "radicals_formed": "C=CCC(C=C)SC=[C]B(O)O + hydrogen atom ([H])", "enthalpy_of_homolysis_ev": 4.630}
{"bond": "C-H", "radicals_formed": "C=[C]CC(C=C)SC=CB(O)O + hydrogen atom ([H])", "enthalpy_of_homolysis_ev": 4.700}
{"bond": "O-H", "radicals_formed": "C=CCC(C=C)SC=CB([O])O + hydrogen atom ([H])", "enthalpy_of_homolysis_ev": 4.723}
{"bond": "C-H", "radicals_formed": "C=[C]C(CC=C)SC=CB(O)O + hydrogen atom ([H])", "enthalpy_of_homolysis_ev": 4.759}
{"bond": "C-H", "radicals_formed": "[CH]=CC(CC=C)SC=CB(O)O + hydrogen atom ([H])", "enthalpy_of_homolysis_ev": 4.849}
{"bond": "C-H", "radicals_formed": "[CH]=CCC(C=C)SC=CB(O)O + hydrogen atom ([H])", "enthalpy_of_homolysis_ev": 4.849}
{"bond": "C-B", "radicals_formed": "[CH]=CSC(C=C)CC=C + O[B]O", "enthalpy_of_homolysis_ev": 5.127}
{"bond": "B-O", "radicals_formed": "C=CCC(C=C)SC=C[B]O + hydroxyl radical ([OH])", "enthalpy_of_homolysis_ev": 6.489}

**Cc1nc(C(C)C)n[nH]1**

{"bond": "C-C", "radicals_formed": "C[CH]c1n[nH]c(C)n1 + methyl radical ([CH3])", "enthalpy_of_homolysis_ev": 3.438}
{"bond": "C-H", "radicals_formed": "C[C](C)c1n[nH]c(C)n1 + hydrogen atom ([H])", "enthalpy_of_homolysis_ev": 3.784}
{"bond": "C-H", "radicals_formed": "[CH2]c1nc(C(C)C)n[nH]1 + hydrogen atom ([H])", "enthalpy_of_homolysis_ev": 3.990}
{"bond": "C-H", "radicals_formed": "[CH2]C(C)c1n[nH]c(C)n1 + hydrogen atom ([H])", "enthalpy_of_homolysis_ev": 4.449}
{"bond": "N-H", "radicals_formed": "CC1=NC(C(C)C)=N[N]1 + hydrogen atom ([H])", "enthalpy_of_homolysis_ev": 4.461}
{"bond": "C-C", "radicals_formed": "Cc1n[c]n[nH]1 + isopropyl radical (C[CH]C)", "enthalpy_of_homolysis_ev": 4.764}
{"bond": "C-C", "radicals_formed": "methyl radical ([CH3]) + CC(C)c1n[c][nH]n1", "enthalpy_of_homolysis_ev": 4.824}